Enthalpies of homolysis (calculated, gas phase, 298.15 K, ±0.5 kcal/mol)

C#Cc1noc(C(=O)SC)n1:

bond	radicals formed	enthalpy of homolysis (kcal/mol)
C-C	[C]#C + CSC(=O)c1n[c]no1	142.9
C-C	C#Cc1n[c]on1 + CS[C]=O	98.0
C-S	C#Cc1noc([C]=O)n1 + C[S]	78.7
C-S	C#Cc1noc(C(=O)[S])n1 + [CH3]	78.8
C-H	[C]#Cc1noc(C(=O)SC)n1 + [H]	134.6
C-H	C#Cc1noc(C(=O)S[CH2])n1 + [H]	95.6

C#Cc1noc(Cl)n1:

bond	radicals formed	enthalpy of homolysis (kcal/mol)
C-C	[C]#C + Clc1n[c]no1	142.4
C-Cl	C#Cc1n[c]on1 + [Cl]	99.0
C-H	[C]#Cc1noc(Cl)n1 + [H]	134.7